Distorted molecules, computed positions (Å), relaxed positions (Å), forces (meV/Å, ±9) and work on the way back, half of force times distance (meV). Atoms in the order of the SMILES, hydrogens last

## C#Cc1ccc(Cc2ccccc2)o1

Positions:
C1 1.889 3.823 3.962
C2 1.611 3.049 3.125
C3 0.959 2.290 1.985
C4 0.563 2.775 0.759
C5 0.140 1.502 0.139
C6 0.295 0.569 0.833
C7 0.224 -1.060 1.028
C8 -0.331 -1.339 -0.291
C9 0.458 -1.725 -1.475
C10 0.046 -2.133 -2.710
C11 -1.335 -2.123 -2.994
C12 -2.204 -2.020 -1.744
C13 -1.866 -1.585 -0.711
O14 0.915 0.955 2.091
H15 2.182 4.259 4.717
H16 0.512 3.723 0.404
H17 -0.099 1.403 -0.905
H18 1.145 -1.513 1.192
H19 -0.528 -1.239 1.661
H20 1.603 -1.414 -1.310
H21 0.661 -1.994 -3.636
H22 -1.627 -2.584 -4.015
H23 -3.151 -2.117 -2.125
H24 -2.356 -1.419 0.199

Relaxed positions:
C1 1.897 3.736 3.993
C2 1.473 3.082 3.071
C3 0.980 2.335 1.979
C4 0.560 2.695 0.736
C5 0.181 1.488 0.073
C6 0.399 0.482 0.960
C7 0.213 -0.995 0.900
C8 -0.321 -1.430 -0.437
C9 0.546 -1.641 -1.509
C10 0.052 -2.005 -2.757
C11 -1.316 -2.161 -2.948
C12 -2.188 -1.951 -1.885
C13 -1.691 -1.586 -0.638
O14 0.885 0.977 2.130
H15 2.270 4.308 4.805
H16 0.531 3.699 0.352
H17 -0.198 1.377 -0.926
H18 1.171 -1.481 1.100
H19 -0.468 -1.301 1.696
H20 1.611 -1.518 -1.364
H21 0.736 -2.168 -3.578
H22 -1.702 -2.446 -3.916
H23 -3.253 -2.072 -2.025
H24 -2.370 -1.423 0.188

Forces:
C1 -1450 -2239 -3993
C2 -2762 -3346 -4784
C3 2218 2782 1531
C4 -46 -4674 2276
C5 -1884 11430 -10071
C6 4096 -13672 12548
C7 -485 4998 -4946
C8 -2002 -4554 -7526
C9 3288 3065 5422
C10 -2250 1754 -3404
C11 1111 -2349 1699
C12 -2364 -4516 -17121
C13 9323 5816 15919
O14 -1139 712 -785
H15 2699 4377 6876
H16 -93 2422 -885
H17 -521 192 -126
H18 1488 -418 498
H19 -2257 -665 3189
H20 -2248 -1199 -577
H21 87 -845 1300
H22 -170 1249 1994
H23 -2718 -460 321
H24 -1922 137 643

Work:
C1 30
C2 265
C3 81
C4 161
C5 214
C6 1605
C7 482
C8 747
C9 181
C10 186
C11 94
C12 1032
C13 1394
O14 10
H15 529
H16 -7
H17 25
H18 -10
H19 9
H20 69
H21 114
H22 191
H23 144
H24 10

Sum of the work: 7553 meV. Energy above the relaxed shape: 7327 meV

## C=C(C)C(=O)/C=C/[C@H](O)CF

Positions:
C1 0.268 -1.843 2.243
C2 0.464 -0.523 2.368
C3 1.286 0.191 3.675
C4 0.429 0.518 1.262
O5 0.906 1.719 1.355
C6 -0.246 0.170 -0.153
C7 -0.424 0.861 -1.035
C8 -1.067 0.479 -2.319
O9 -1.732 -0.819 -2.244
C10 -0.064 0.465 -3.478
F11 -0.759 0.174 -4.542
H12 -0.102 -2.145 1.369
H13 0.374 -2.277 3.072
H14 1.333 -0.575 4.320
H15 0.468 0.947 4.007
H16 2.236 0.603 3.289
H17 -0.769 -0.914 0.029
H18 0.044 1.837 -0.981
H19 -1.736 1.258 -2.474
H20 -2.120 -1.000 -3.126
H21 0.624 -0.476 -3.166
H22 0.489 1.458 -3.607

Relaxed positions:
C1 0.257 -1.718 2.316
C2 0.597 -0.425 2.383
C3 1.230 0.183 3.597
C4 0.401 0.508 1.235
O5 0.841 1.643 1.310
C6 -0.320 0.046 0.019
C7 -0.379 0.836 -1.054
C8 -1.068 0.472 -2.324
O9 -1.704 -0.780 -2.190
C10 -0.064 0.431 -3.457
F11 -0.744 0.121 -4.630
H12 -0.187 -2.159 1.438
H13 0.433 -2.375 3.157
H14 1.350 -0.562 4.380
H15 0.623 1.004 3.974
H16 2.202 0.604 3.348
H17 -0.807 -0.916 0.000
H18 0.104 1.806 -1.015
H19 -1.806 1.250 -2.559
H20 -2.055 -1.014 -3.052
H21 0.673 -0.351 -3.283
H22 0.425 1.394 -3.594

Forces:
C1 32 6355 -2773
C2 3167 3343 840
C3 -4069 1741 -4282
C4 427 3564 -2352
O5 -1547 -4652 392
C6 1591 -15104 18966
C7 -1615 10768 -14509
C8 592 -1129 101
O9 394 1166 -604
C10 2519 -863 3951
F11 -1275 -595 -3099
H12 -1383 -2012 -2900
H13 852 -4547 5864
H14 718 -2367 2651
H15 2083 -850 -272
H16 -779 -94 494
H17 1274 2522 -1280
H18 -149 429 -381
H19 -1841 1179 -815
H20 458 345 856
H21 -901 2291 -1102
H22 -549 -1488 255

Work:
C1 296
C2 381
C3 274
C4 8
O5 218
C6 2509
C7 -33
C8 3
O9 12
C10 56
F11 143
H12 -27
H13 497
H14 70
H15 142
H16 28
H17 -8
H18 -5
H19 94
H20 44
H21 186
H22 67

Sum of the work: 4954 meV. Energy above the relaxed shape: 4784 meV

## C1=C[C@H]2C(=C1)C=C[C@@H]2c1cccs1

Positions:
C1 2.529 -2.040 -0.025
C2 1.228 -1.865 -0.279
C3 0.717 -0.669 0.431
C4 2.023 -0.088 0.941
C5 2.965 -0.972 0.759
C6 1.818 1.300 1.212
C7 0.704 1.711 0.500
C8 0.037 0.599 -0.319
C9 -1.392 0.595 -0.334
C10 -2.111 0.378 -1.365
C11 -3.533 0.336 -1.205
C12 -3.769 0.670 0.139
S13 -2.286 0.895 1.048
H14 3.205 -2.925 -0.237
H15 0.529 -2.613 -0.768
H16 0.087 -0.923 1.184
H17 4.109 -0.809 1.028
H18 2.431 1.995 1.864
H19 0.289 2.730 0.441
H20 0.448 0.673 -1.312
H21 -1.683 0.142 -2.442
H22 -4.288 0.157 -1.887
H23 -4.661 0.671 0.667

Relaxed positions:
C1 2.560 -2.068 0.005
C2 1.252 -1.885 -0.288
C3 0.789 -0.637 0.394
C4 2.051 -0.072 0.978
C5 3.077 -0.929 0.774
C6 1.827 1.337 1.242
C7 0.737 1.733 0.557
C8 0.149 0.607 -0.283
C9 -1.342 0.588 -0.373
C10 -2.117 0.329 -1.468
C11 -3.511 0.344 -1.183
C12 -3.768 0.614 0.129
S13 -2.323 0.855 1.018
H14 3.154 -2.920 -0.288
H15 0.610 -2.586 -0.800
H16 0.119 -0.926 1.214
H17 4.113 -0.780 1.035
H18 2.458 1.977 1.840
H19 0.329 2.734 0.542
H20 0.540 0.691 -1.301
H21 -1.698 0.136 -2.445
H22 -4.282 0.165 -1.917
H23 -4.724 0.697 0.618

Forces:
C1 693 -3017 -665
C2 -2590 -2214 -1373
C3 2229 1887 -3492
C4 -2564 1047 968
C5 6300 1152 1504
C6 -779 2148 51
C7 534 246 652
C8 3349 -440 1628
C9 2205 826 2541
C10 -2681 -2094 -7981
C11 1712 1431 4230
C12 1516 -655 -1434
S13 -1859 75 509
H14 -1216 1196 -70
H15 1105 990 575
H16 -1883 -837 2415
H17 -2566 -322 -578
H18 -701 -1064 -1055
H19 394 -526 281
H20 -35 -213 -505
H21 -561 582 2449
H22 -1105 -365 -1365
H23 -1495 168 716

Work:
C1 43
C2 -3
C3 175
C4 -10
C5 389
C6 37
C7 30
C8 215
C9 3
C10 470
C11 71
C12 26
S13 25
H14 36
H15 49
H16 7
H17 -12
H18 13
H19 21
H20 -6
H21 -1
H22 16
H23 32

Sum of the work: 1626 meV. Energy above the relaxed shape: 1621 meV

## CN(/C=C/S)C[S@](C)=O

Positions:
C1 -0.385 1.830 0.239
N2 -0.275 0.561 -0.521
C3 -1.034 -0.482 -0.407
C4 -2.024 -0.600 0.581
S5 -2.900 -2.074 0.725
C6 0.897 0.521 -1.309
S7 2.511 0.271 -0.335
C8 1.993 -1.262 0.599
O9 2.536 1.394 0.618
H10 0.171 2.642 -0.089
H11 -1.474 2.148 0.077
H12 -0.269 1.671 1.269
H13 -0.833 -1.353 -0.927
H14 -2.261 0.210 1.230
H15 -4.073 -1.814 0.118
H16 1.151 1.372 -1.878
H17 0.916 -0.236 -1.991
H18 1.045 -0.935 1.075
H19 1.722 -2.069 -0.185
H20 2.770 -1.455 1.218

Relaxed positions:
C1 -0.480 1.801 0.235
N2 -0.259 0.611 -0.564
C3 -1.046 -0.490 -0.349
C4 -2.044 -0.589 0.550
S5 -2.924 -2.105 0.715
C6 0.940 0.488 -1.319
S7 2.486 0.232 -0.347
C8 1.958 -1.240 0.529
O9 2.525 1.330 0.653
H10 0.168 2.594 -0.124
H11 -1.523 2.106 0.143
H12 -0.248 1.630 1.288
H13 -0.830 -1.336 -0.991
H14 -2.277 0.209 1.238
H15 -4.071 -1.741 0.125
H16 1.144 1.409 -1.866
H17 0.869 -0.341 -2.025
H18 1.055 -1.019 1.092
H19 1.790 -2.048 -0.183
H20 2.770 -1.502 1.202

Forces:
C1 -4677 -1550 -793
N2 3598 4198 -1182
C3 -3986 -898 4285
C4 1341 402 -2151
S5 -342 -978 210
C6 1256 -107 1936
S7 -648 -784 -473
C8 -3656 1151 -3773
O9 113 233 554
H10 1591 721 -926
H11 1194 -284 452
H12 407 -229 1396
H13 566 -1292 -1430
H14 -64 441 364
H15 129 220 -21
H16 -182 1517 -215
H17 -327 -2496 -1757
H18 752 -465 176
H19 799 1134 1401
H20 2139 -934 1944

Work:
C1 246
N2 159
C3 152
C4 22
S5 18
C6 19
S7 26
C8 209
O9 2
H10 -3
H11 -8
H12 22
H13 36
H14 2
H15 8
H16 27
H17 169
H18 25
H19 40
H20 6

Sum of the work: 1177 meV. Energy above the relaxed shape: 1174 meV